## Computed interaction energies (isolated molecules, molecules kept rigid in the shapes that they have in contact, zero with the same shapes far apart, ±0.004 eV)

### S/C=C/CS and c1ccsc1, S···S

| distance (Å) | energy (eV) |
| --- | --- |
| 3.80 | -0.124 |
| 4.00 | -0.196 |
| 4.20 | -0.212 |
| 4.40 | -0.202 |
| 4.60 | -0.180 |
| 4.90 | -0.144 |
| 5.20 | -0.111 |
| 5.70 | -0.070 |
| 6.20 | -0.044 |
| 7.20 | -0.018 |
| 8.20 | -0.008 |
| 10.20 | -0.002 |

### [F-] and NO, F···H

| distance (Å) | energy (eV) |
| --- | --- |
| 0.91 | -0.016 |
| 1.11 | -1.262 |
| 1.31 | -1.485 |
| 1.51 | -1.382 |
| 1.71 | -1.189 |
| 2.01 | -0.897 |
| 2.31 | -0.665 |
| 2.81 | -0.412 |
| 3.31 | -0.267 |
| 4.31 | -0.125 |
| 5.31 | -0.063 |
| 7.31 | -0.022 |

### NCCO[SiH2][SiH3] and c1cnc[nH]1, N···H

| distance (Å) | energy (eV) |
| --- | --- |
| 1.56 | -0.248 |
| 1.76 | -0.436 |
| 1.96 | -0.478 |
| 2.16 | -0.454 |
| 2.36 | -0.404 |
| 2.66 | -0.320 |
| 2.96 | -0.247 |
| 3.46 | -0.161 |
| 3.96 | -0.108 |
| 4.96 | -0.053 |
| 5.96 | -0.027 |
| 7.96 | -0.009 |

### CC#CC(=O)O and CC#N, H···N

| distance (Å) | energy (eV) |
| --- | --- |
| 1.56 | -0.145 |
| 1.76 | -0.340 |
| 1.96 | -0.382 |
| 2.16 | -0.360 |
| 2.36 | -0.316 |
| 2.66 | -0.245 |
| 2.96 | -0.186 |
| 3.46 | -0.118 |
| 3.96 | -0.078 |
| 4.96 | -0.038 |
| 5.96 | -0.021 |
| 7.96 | -0.008 |